Geometry of NC(=O)c1nncs1, C3H3N3OS, computed (gas phase, Å, at the energy minimum)

11
NC(=O)c1nncs1 C3H3N3OS
N 1.89 1.10 0.19
C 1.32 -0.05 0.57
O 1.85 -0.92 1.24
C -0.09 -0.22 0.08
N -0.71 0.66 -0.65
N -1.98 0.27 -0.96
C -2.26 -0.90 -0.45
S -1.00 -1.62 0.46
H 1.37 1.76 -0.37
H 2.83 1.29 0.47
H -3.21 -1.37 -0.59

Rotational constants (GHz): 3.763, 1.506, 1.075